## Geometry (calculated, gas phase, Å, at the energy minimum)

### C1CO[C@H]2[C@@H](C1)CC[C@H]1SCCC[C@@H]21, C12H20OS

34
C1CO[C@H]2[C@@H](C1)CC[C@H]1SCCC[C@@H]21 C12H20OS
C 1.7019 -1.9293 1.5964
C 1.8594 -1.7370 0.0997
O 1.0781 -0.6497 -0.3646
C -0.3086 -0.8721 -0.1595
C -0.6348 -1.0214 1.3280
C 0.2278 -2.1300 1.9326
C -0.4805 0.3129 2.0509
C -1.3768 1.3724 1.4242
C -1.0688 1.5791 -0.0585
S 0.4940 2.5137 -0.1732
C 1.0337 2.0803 -1.8500
C -0.1492 1.7177 -2.7307
C -0.7725 0.3834 -2.3259
C -1.1049 0.2489 -0.8219
H 2.2899 -2.7905 1.9182
H 2.0975 -1.0517 2.1090
H 1.5580 -2.6526 -0.4286
H 2.8882 -1.5074 -0.1707
H -0.5777 -1.8126 -0.6689
H -1.6868 -1.3223 1.3955
H -0.0967 -3.0933 1.5271
H 0.0780 -2.1713 3.0131
H -0.7345 0.1854 3.1055
H 0.5568 0.6456 2.0002
H -2.4230 1.0613 1.5123
H -1.2816 2.3220 1.9542
H -1.8454 2.2163 -0.4857
H 1.7300 1.2452 -1.7925
H 1.5548 2.9567 -2.2308
H 0.1831 1.6467 -3.7684
H -0.8896 2.5196 -2.6896
H -0.0756 -0.4118 -2.5962
H -1.6768 0.2259 -2.9148
H -2.1473 -0.0800 -0.7362

Rotational constants (GHz): 1.017, 0.538, 0.471

### C1C[C@H]2[C@H]3OCCC[C@@H]3S[C@H]2C1, C10H16OS

28
C1C[C@H]2[C@H]3OCCC[C@@H]3S[C@H]2C1 C10H16OS
C -0.7827 -0.5483 2.5498
C -1.1842 -1.1973 1.2188
C 0.1240 -1.3626 0.4104
C 0.2428 -0.4365 -0.7838
O -0.8761 -0.4957 -1.6411
C -0.6614 0.3396 -2.7735
C -0.4284 1.7928 -2.3838
C 0.7301 1.9209 -1.3914
C 0.4483 0.9700 -0.2436
S 1.7774 0.7514 0.9607
C 1.2640 -0.9696 1.3852
C 0.6390 -1.0519 2.7759
H -1.4602 -0.8023 3.3631
H -0.7665 0.5389 2.4576
H -1.9221 -0.6185 0.6656
H -1.6194 -2.1793 1.4030
H 0.2472 -2.3956 0.0865
H 1.1466 -0.7055 -1.3515
H 0.2017 -0.0373 -3.3369
H -1.5486 0.2375 -3.3945
H -1.3419 2.1867 -1.9336
H -0.2288 2.3749 -3.2849
H 1.6716 1.6351 -1.8680
H 0.8337 2.9493 -1.0459
H -0.4658 1.2829 0.2678
H 2.1457 -1.5968 1.2788
H 1.1959 -0.4835 3.5184
H 0.6181 -2.0994 3.0907

Rotational constants (GHz): 1.523, 0.689, 0.556

### C1C[C@H]2[C@@H]3OCCC[C@H]3S[C@@H]2C1, C10H16OS

28
C1C[C@H]2[C@@H]3OCCC[C@H]3S[C@@H]2C1 C10H16OS
C 2.9371 1.3950 0.8404
C 1.4611 1.3620 1.3417
C 0.8626 0.2281 0.5274
C -0.5901 0.0542 0.1851
O -1.4422 -0.2501 1.2645
C -2.7834 -0.3460 0.7923
C -2.9550 -1.4181 -0.2770
C -1.9750 -1.2234 -1.4400
C -0.5955 -1.0984 -0.8258
S 0.8178 -0.7894 -1.9530
C 1.5103 0.4658 -0.8294
C 2.9830 0.5583 -0.4743
H 3.6110 0.9735 1.5839
H 3.2606 2.4190 0.6620
H 0.9526 2.2986 1.1062
H 1.3885 1.2047 2.4152
H 1.2338 -0.7263 0.9182
H -0.9553 0.9664 -0.3140
H -3.0865 0.6299 0.3917
H -3.3952 -0.5638 1.6646
H -3.9863 -1.3986 -0.6330
H -2.7837 -2.3964 0.1767
H -2.2098 -0.3119 -1.9950
H -2.0363 -2.0593 -2.1370
H -0.3787 -2.0099 -0.2644
H 1.1842 1.4455 -1.1904
H 3.3820 -0.4395 -0.2912
H 3.5883 1.0300 -1.2456

Rotational constants (GHz): 1.539, 0.634, 0.470